Calculated reaction enthalpies from bond strengths (isolated molecules, 298.15 K, bond dissociation enthalpies in kJ/mol, from a machine-learned potential, ±1.9 kJ/mol)

NN=Cc1ccncc1 + ClCl (chlorine) → NN=CCl + Clc1ccncc1; broken C-C in NN=Cc1ccncc1 454.2, Cl-Cl in ClCl (chlorine) 242.0; formed C-Cl in NN=CCl 380.5, C-Cl in Clc1ccncc1 401.6; ΔH 696.2 - 782.1 = -85.9 kJ/mol

C=NO + S (hydrogen sulfide) → C=NS + O (water); broken N-O in C=NO 256.0, S-H in S (hydrogen sulfide) 380.5; formed N-S in C=NS 229.9, O-H in O (water) 496.4; ΔH 636.5 - 726.3 = -89.8 kJ/mol

CC(=O)C=NO + Cl (hydrogen chloride) → CCl (chloromethane) + O=CC=NO; broken C-C in CC(=O)C=NO 367.3, Cl-H in Cl (hydrogen chloride) 431.1; formed C-Cl in CCl (chloromethane) 349.7, C-H in O=CC=NO 386.9; ΔH 798.4 - 736.6 = 61.8 kJ/mol

CC(=O)CC=NO + C (methane) → CC(=O)C(C)C=NO + [H][H] (hydrogen); broken C-H in CC(=O)CC=NO 348.9, C-H in C (methane) 438.0; formed C-C in CC(=O)C(C)C=NO 301.6, H-H in [H][H] (hydrogen) 435.4; ΔH 786.9 - 737.0 = 49.9 kJ/mol

CC(C)(C)C=NO + ClCl (chlorine) → CC(C)(C)Cl + ON=CCl; broken C-C in CC(C)(C)C=NO 394.0, Cl-Cl in ClCl (chlorine) 242.0; formed C-Cl in CC(C)(C)Cl 357.3, C-Cl in ON=CCl 375.8; ΔH 636.0 - 733.1 = -97.1 kJ/mol